## Geometry and vibrations (calculated, gas phase, Å, at the energy minimum)

### COC(CS(C)(=O)=O)(OC)c1ccncc1, C10H15NO4S

31
C10H15NO4S
C 0.404 -0.841 0.112
C -0.306 1.400 -0.793
S 0.279 2.437 0.539
C 1.459 -1.244 -0.701
H 1.682 -2.029 3.001
O -1.094 -0.519 -1.761
O 0.241 3.773 0.018
H 0.473 1.381 -1.553
H 3.369 -2.225 -0.734
C 1.599 -1.797 1.947
H 2.074 0.990 1.105
H -3.747 0.257 0.722
C 2.536 -1.903 -0.124
C -0.742 -0.040 -0.479
C -2.931 0.673 0.140
H -2.757 1.701 0.457
O -0.432 2.117 1.740
H 2.513 2.184 -0.167
H -2.617 -1.844 -1.258
H -3.189 0.641 -0.919
H -0.316 -0.821 2.135
H -1.147 1.959 -1.203
C -1.649 -1.829 -1.757
H -0.985 -2.540 -1.264
C 0.475 -1.129 1.469
C 1.980 2.017 0.765
H -1.769 -2.105 -2.799
O -1.798 -0.139 0.419
H 1.438 -1.054 -1.766
N 2.624 -2.179 1.181
H 2.333 2.707 1.528

Vibrational wavenumbers, cm⁻¹: 41, 58, 78, 99, 113, 126, 148, 165, 188, 201, 218, 228, 248, 272, 313, 335, 350, 369, 371, 387, 455, 476, 521, 525, 633, 667, 675, 709, 751, 769, 790, 845, 868, 902, 970, 974, 989, 1004, 1007, 1011, 1014, 1089, 1093, 1110, 1115, 1140, 1178, 1188, 1193, 1198, 1226, 1239, 1248, 1266, 1292, 1328, 1354, 1355, 1378, 1438, 1441, 1459, 1462, 1473, 1479, 1499, 1507, 1519, 1526, 1528, 1610, 1644, 3034, 3036, 3063, 3083, 3108, 3111, 3141, 3152, 3155, 3165, 3174, 3178, 3184, 3197, 3233
Zero-point energy: 654.7 kJ/mol
Entropy at 298.15 K (vibrations below 60 cm^-1 counted as 60): 535.2 J/(mol K)
Rotational constants (GHz): 0.616, 0.467, 0.339

### COC(C[S@@](C)=O)(OC)C(F)F, C6H12F2O3S

24
C6H12F2O3S
H 3.176 -0.645 1.179
C 0.608 -0.022 -2.203
H -4.340 0.516 0.059
H 3.141 -1.983 0.010
C -3.475 -0.104 0.278
C 0.615 0.075 0.175
C 0.957 1.122 1.250
C 2.773 -0.986 0.229
O 0.838 0.747 -1.031
O -1.953 1.992 0.748
C -0.834 -0.388 0.350
H -0.456 -0.201 -2.361
S -2.032 0.852 -0.198
H 0.990 0.571 -3.028
H 0.242 1.940 1.256
H 1.136 -0.974 -2.159
F 2.202 1.618 1.061
H -1.027 -0.613 1.399
H -3.425 -0.314 1.345
F 0.948 0.511 2.462
H -0.989 -1.288 -0.246
H 3.073 -0.298 -0.560
H -3.517 -1.022 -0.305
O 1.351 -1.105 0.290

Vibrational wavenumbers, cm⁻¹: 54, 68, 92, 116, 122, 142, 177, 184, 213, 223, 244, 256, 262, 309, 335, 364, 370, 405, 443, 566, 614, 693, 714, 754, 812, 845, 951, 964, 1011, 1041, 1092, 1116, 1124, 1138, 1166, 1179, 1185, 1190, 1228, 1248, 1277, 1316, 1337, 1403, 1442, 1446, 1456, 1473, 1475, 1484, 1504, 1510, 1518, 1525, 3032, 3044, 3052, 3065, 3105, 3132, 3135, 3146, 3150, 3154, 3157, 3160
Zero-point energy: 493.5 kJ/mol
Entropy at 298.15 K (vibrations below 60 cm^-1 counted as 60): 492.9 J/(mol K)
Rotational constants (GHz): 1.216, 0.602, 0.517

### COC(C[S@@](C)=O)(OC)c1ccc(C)cc1, C12H18O3S

34
C12H18O3S
H -4.101 -1.622 0.334
C -3.773 -0.752 0.900
H -1.915 -0.565 -0.952
C 0.483 -3.332 0.465
H 2.515 4.640 0.151
C 0.155 1.272 -1.072
H -0.464 -3.555 0.954
H -3.861 0.160 0.313
H -4.349 -0.665 1.818
S -2.061 -0.987 1.398
C -1.451 -1.288 -0.282
C 0.479 2.604 -0.853
O -2.025 -2.285 2.119
H 0.824 5.105 0.022
H 1.509 4.685 1.593
C 0.482 0.299 -0.129
C 1.717 -1.506 -2.062
H 1.968 2.305 2.161
H 1.290 -3.820 1.003
C 1.138 0.683 1.036
H 1.388 -0.064 1.774
C 1.139 2.999 0.311
C 1.461 2.020 1.247
H 1.773 -1.816 -3.101
H 2.140 -0.507 -1.954
O 0.763 -1.935 0.529
H -0.344 0.980 -1.987
H -1.772 -2.294 -0.556
H 0.215 3.347 -1.594
C 1.514 4.437 0.533
O 0.337 -1.522 -1.722
H 0.473 -3.679 -0.568
C 0.070 -1.141 -0.387
H 2.282 -2.200 -1.440

Vibrational wavenumbers, cm⁻¹: 6, 33, 42, 49, 101, 112, 113, 143, 166, 175, 186, 212, 222, 252, 264, 285, 324, 343, 360, 364, 378, 402, 415, 470, 512, 586, 648, 648, 696, 703, 736, 744, 814, 838, 859, 862, 952, 960, 972, 985, 994, 1007, 1017, 1040, 1065, 1086, 1097, 1114, 1131, 1151, 1181, 1189, 1198, 1202, 1227, 1242, 1247, 1265, 1317, 1328, 1332, 1338, 1418, 1434, 1439, 1457, 1471, 1475, 1478, 1497, 1497, 1501, 1505, 1522, 1535, 1552, 1624, 1664, 3033, 3039, 3040, 3042, 3062, 3102, 3106, 3123, 3128, 3133, 3148, 3148, 3149, 3159, 3168, 3174, 3185, 3220
Zero-point energy: 741.3 kJ/mol
Entropy at 298.15 K (vibrations below 60 cm^-1 counted as 60): 566.8 J/(mol K)
Rotational constants (GHz): 0.652, 0.350, 0.281